Conformers (calculated, isolated molecules, atoms numbered as in the SMILES, hydrogens last, machine-learned potential, ±0.4 kJ/mol)

ON(CC(F)F)c1nnns1:

conformer: shape | ΔE (kJ/mol)
1: H12-O1-N2-C3 93°; O1-N2-C3-C4 -85°; N2-C3-C4-F5 55°; O1-N2-C7-N8 -161° | 0.0
2: H12-O1-N2-C3 -105°; O1-N2-C3-C4 139°; N2-C3-C4-F5 180°; O1-N2-C7-N8 162° | 2.0
3: H12-O1-N2-C3 -116°; O1-N2-C3-C4 66°; N2-C3-C4-F5 179°; O1-N2-C7-N8 161° | 3.4
4: H12-O1-N2-C3 106°; O1-N2-C3-C4 70°; N2-C3-C4-F5 175°; O1-N2-C7-N8 -162° | 4.9
5: H12-O1-N2-C3 155°; O1-N2-C3-C4 -62°; N2-C3-C4-F5 179°; O1-N2-C7-N8 -14°; hydrogen bond O1-H···N8 1.97 Å | 8.8

ON(CN[C@@H]1C[C@@H]2CCS[C@H]2C1)c1ccns1:

1: H18-O1-N2-C3 -118°; O1-N2-C3-N4 -47°; N2-C3-N4-C5 -64°; C3-N4-C5-C6 -65°; O1-N2-C13-C14 175° | 0.0
2: H18-O1-N2-C3 117°; O1-N2-C3-N4 76°; N2-C3-N4-C5 -60°; C3-N4-C5-C6 -64°; O1-N2-C13-C14 -170° | 0.6
3: H18-O1-N2-C3 -122°; O1-N2-C3-N4 69°; N2-C3-N4-C5 59°; C3-N4-C5-C6 -166°; O1-N2-C13-C14 -15° | 2.8
4: H18-O1-N2-C3 117°; O1-N2-C3-N4 49°; N2-C3-N4-C5 64°; C3-N4-C5-C6 -169°; O1-N2-C13-C14 14° | 3.5
5: H18-O1-N2-C3 -116°; O1-N2-C3-N4 -76°; N2-C3-N4-C5 54°; C3-N4-C5-C6 -172°; O1-N2-C13-C14 -15° | 4.1

ON(CN[C@@H]1C[C@H]2CCS[C@@H]2C1)c1ccns1:

1: H18-O1-N2-C3 124°; O1-N2-C3-N4 -71°; N2-C3-N4-C5 -60°; C3-N4-C5-C6 -78°; O1-N2-C13-C14 -174° | 0.0
2: H18-O1-N2-C3 117°; O1-N2-C3-N4 77°; N2-C3-N4-C5 -56°; C3-N4-C5-C6 -74°; O1-N2-C13-C14 14° | 5.4
3: H18-O1-N2-C3 -61°; O1-N2-C3-N4 64°; N2-C3-N4-C5 89°; C3-N4-C5-C6 -83°; O1-N2-C13-C14 -20° | 7.1
4: H18-O1-N2-C3 -60°; O1-N2-C3-N4 65°; N2-C3-N4-C5 80°; C3-N4-C5-C6 -178°; O1-N2-C13-C14 -21°; hydrogen bond O1-H···N4 2.27 Å | 7.1